# Electron affinities of radicals (calculated, isolated molecules, 298.15 K, ±0.6 kcal/mol)

{"radical": "O=C(O)[C](NCc1ccccc1)OC(F)(F)F", "anion": "O=C(O)[C-](NCc1ccccc1)OC(F)(F)F", "electron_affinity_kcal_per_mol": 43.6}
{"radical": "CC(=O)OC=C[O]", "anion": "CC(=O)OC=C[O-]", "electron_affinity_kcal_per_mol": 48.1}
{"radical": "CC(=O)[CH]Cc1cccc(S(C)(=O)=O)c1", "anion": "CC(=O)[CH-]Cc1cccc(S(C)(=O)=O)c1", "electron_affinity_kcal_per_mol": 54.1}
{"radical": "[CH2]C(=O)OC=CO", "anion": "[CH2-]C(=O)OC=CO", "electron_affinity_kcal_per_mol": 54.4}
{"radical": "[CH2]S(=O)(=O)c1cccc(CCC(C)=O)c1", "anion": "[CH2-]S(=O)(=O)c1cccc(CCC(C)=O)c1", "electron_affinity_kcal_per_mol": 56.9}
{"radical": "[CH2]C(=O)CCc1cccc(S(C)(=O)=O)c1", "anion": "[CH2-]C(=O)CCc1cccc(S(C)(=O)=O)c1", "electron_affinity_kcal_per_mol": 57.4}
{"radical": "[CH2]C(=O)Nc1cc(C(C)=O)cc(C(F)(F)F)n1", "anion": "[CH2-]C(=O)Nc1cc(C(C)=O)cc(C(F)(F)F)n1", "electron_affinity_kcal_per_mol": 59.1}
{"radical": "[CH2]C(=O)c1cc(NC(C)=O)nc(C(F)(F)F)c1", "anion": "[CH2-]C(=O)c1cc(NC(C)=O)nc(C(F)(F)F)c1", "electron_affinity_kcal_per_mol": 62.2}
{"radical": "CC(=O)[N]c1cc(C(C)=O)cc(C(F)(F)F)n1", "anion": "CC(=O)[N-]c1cc(C(C)=O)cc(C(F)(F)F)n1", "electron_affinity_kcal_per_mol": 83.5}
{"radical": "[O]C(=O)C(NCc1ccccc1)OC(F)(F)F", "anion": "O=C([O-])C(NCc1ccccc1)OC(F)(F)F", "electron_affinity_kcal_per_mol": 95.8}